A distorted molecule, computed positions (Å) and forces (eV/Å, ±0.009). Atoms in the order of the SMILES, hydrogens last

## C=C[C@H](O/C=C\[SiH3])S(C)(=O)=O

Energy above the relaxed shape: 1.17 eV

23
positions, forces
C -0.38 -1.05 -2.38 1.61 -8.27 -0.84
C -0.30 -1.80 -1.29 -0.19 -1.16 -0.29
C -0.48 -1.32 0.05 -1.03 2.05 2.62
O -0.78 0.08 0.03 1.20 -0.67 -2.06
C -1.40 0.62 1.06 -0.09 1.17 2.37
C -1.45 1.97 1.21 -0.42 -1.46 -1.14
Si -0.82 3.04 -0.14 1.57 0.67 -0.09
S 1.00 -1.56 1.10 0.61 -3.77 0.40
C 2.28 -0.60 0.34 -0.31 -0.74 -0.67
O 0.75 -1.07 2.43 -0.14 0.43 -0.46
O 1.28 -3.03 0.99 -0.33 2.96 -0.14
H -0.55 -0.13 -2.35 -1.44 7.87 0.16
H -0.25 -1.57 -3.33 -0.07 0.42 0.12
H -0.16 -2.86 -1.26 0.25 -0.16 -0.64
H -1.29 -1.80 0.67 0.83 -0.15 -0.74
H -1.63 -0.13 1.83 -0.56 0.55 0.01
H -2.09 2.39 1.95 -0.23 0.06 0.88
H -1.32 2.73 -1.48 -0.21 -0.15 -0.17
H 0.71 2.90 -0.22 -0.82 -0.03 -0.01
H -1.03 4.49 0.11 -0.16 -0.35 0.08
H 1.87 0.42 0.31 0.56 -0.09 0.10
H 2.39 -1.01 -0.70 0.08 0.46 0.97
H 3.19 -0.76 0.96 -0.70 0.37 -0.46